**Calculated tautomers (isolated molecules, 298.15 K, from a machine-learned potential, ±0.5 kcal/mol)**

tautomer A: tautomer B; ΔH (A to B) (kcal/mol); ΔG (A to B) (kcal/mol)
C=C(O)C(=N)C(O)NCc1ccc([N+](=O)[O-])cc1: CC(=O)C(N)C(=O)NCc1ccc([N+](=O)[O-])cc1; -31.3; -32.6
C=C(O)C(N)=C(O)NCc1ccc([N+](=O)[O-])cc1: CC(=O)C(N)C(=O)NCc1ccc([N+](=O)[O-])cc1; -30.5; -31.2
CC(=O)C(N)C(O)=NCc1ccc([N+](=O)[O-])cc1: CC(=O)C(N)C(=O)NCc1ccc([N+](=O)[O-])cc1; -12.5; -12.3
CC(O)=C(N)C(=O)NCc1ccc([N+](=O)[O-])cc1: CC(=O)C(N)C(=O)NCc1ccc([N+](=O)[O-])cc1; -0.6; -1.1
CC(=O)CC(N)=C(O)NC=C(O)O: CC(=O)CC(N)C(=O)NCC(=O)O; -47.0; -47.2
CC(=O)CC(N)C(O)=NCC(=O)O: CC(=O)CC(N)C(=O)NCC(=O)O; -15.6; -15.8
CC(O)=CC(N)=C(O)NC=C(O)O: CC(=O)CC(N)C(=O)NCC(=O)O; -55.7; -54.6
C=C(O)CC(N)C(=O)NCC(=O)O: CC(=O)CC(N)C(=O)NCC(=O)O; -12.3; -12.9
CC(=O)CC(N)C(O)=NCCF: CC(=O)CC(N)C(=O)NCCF; -12.4; -13.0
CC(O)=CC(N)C(=O)NCCF: CC(=O)CC(N)C(=O)NCCF; -9.1; -9.7
CC(O)=CC(=N)C(O)NCCF: CC(=O)CC(N)C(=O)NCCF; -23.3; -24.5
CC(O)=CC(N)=C(O)NCCF: CC(=O)CC(N)C(=O)NCCF; -31.0; -31.6
C=C(O)CC(N)=C(O)NCCN: CC(=O)CC(N)C(=O)NCCN; -37.6; -37.7
CC(O)=CC(N)C(=O)NCCN: CC(=O)CC(N)C(=O)NCCN; -8.0; -8.4
CC(O)=CC(N)C(O)=NCCN: CC(=O)CC(N)C(=O)NCCN; -19.0; -20.4
CC(O)=CC(=N)C(O)NCCN: CC(=O)CC(N)C(=O)NCCN; -32.4; -32.6
CC(=O)CCNC(O)=C(C)N: CC(=O)CCNC(=O)C(C)N; -23.1; -23.2
C=C(O)CCNC(O)C(=C)N: CC(=O)CCNC(=O)C(C)N; -38.6; -40.0
C=C(O)CCN=C(O)C(C)N: CC(=O)CCNC(=O)C(C)N; -22.0; -23.6
CC(=O)CCN=C(O)C(C)N: CC(=O)CCNC(=O)C(C)N; -13.6; -14.6
CC(O)=CNC(O)=C(N)C(=O)O: CC(=O)CNC(=O)C(N)C(=O)O; -17.8; -18.3
CC(O)=CNC(=O)C(N)C(=O)O: CC(=O)CNC(=O)C(N)C(=O)O; -8.5; -9.0
C=C(O)CNC(O)C(=N)C(=O)O: CC(=O)CNC(=O)C(N)C(=O)O; -41.8; -42.9
CC(=O)CNC(O)C(=N)C(=O)O: CC(=O)CNC(=O)C(N)C(=O)O; -26.2; -26.4
C=C(O)CN=C(O)C(N)C(C)(C)C: CC(=O)CNC(=O)C(N)C(C)(C)C; -23.5; -24.9
C=C(O)CNC(=O)C(N)C(C)(C)C: CC(=O)CNC(=O)C(N)C(C)(C)C; -9.7; -11.6
CC(=O)CNC(O)=C(N)C(C)(C)C: CC(=O)CNC(=O)C(N)C(C)(C)C; -26.4; -27.2
CC(=O)CNC(O)C(=N)C(C)(C)C: CC(=O)CNC(=O)C(N)C(C)(C)C; -25.4; -25.5
C=C(O)CN=C(O)C(N)C(C)C: CC(=O)CNC(=O)C(N)C(C)C; -27.1; -28.1
C=C(O)CNC(=O)C(N)C(C)C: CC(=O)CNC(=O)C(N)C(C)C; -9.1; -10.9
CC(=O)CNC(O)C(=N)C(C)C: CC(=O)CNC(=O)C(N)C(C)C; -23.1; -23.6
CC(O)=CN=C(O)C(N)C(C)C: CC(=O)CNC(=O)C(N)C(C)C; -16.0; -17.4
CC(O)=CN=C(O)C(N)C(F)(F)F: CC(=O)CNC(=O)C(N)C(F)(F)F; -16.8; -18.0
CC(O)=CNC(O)C(=N)C(F)(F)F: CC(=O)CNC(=O)C(N)C(F)(F)F; -35.8; -37.1
CC(=O)CNC(O)C(=N)C(F)(F)F: CC(=O)CNC(=O)C(N)C(F)(F)F; -28.5; -28.9
C=C(O)CNC(O)=C(N)C(F)(F)F: CC(=O)CNC(=O)C(N)C(F)(F)F; -31.0; -32.2
CC(=O)CN=C(O)C(=N)C(N)O: CC(=O)CNC(=O)C(N)C(N)=O; -36.0; -36.9
CC(=O)CNC(O)=C(N)C(=N)O: CC(=O)CNC(=O)C(N)C(N)=O; -27.5; -27.6
CC(=O)CN=C(O)C(N)=C(N)O: CC(=O)CNC(=O)C(N)C(N)=O; -25.0; -26.3
CC(O)=CNC(=O)C(N)=C(N)O: CC(=O)CNC(=O)C(N)C(N)=O; -21.2; -22.4
C=C(O)CNC(O)C(=N)C1CC1: CC(=O)CNC(=O)C(N)C1CC1; -30.3; -31.9
CC(=O)CNC(O)C(=N)C1CC1: CC(=O)CNC(=O)C(N)C1CC1; -22.6; -23.1
C=C(O)CNC(O)=C(N)C1CC1: CC(=O)CNC(=O)C(N)C1CC1; -35.4; -37.0
C=C(O)CNC(O)C(N)=C1CC1: CC(=O)CNC(=O)C(N)C1CC1; -46.6; -47.3
C=C(O)CNC(O)C(=N)CN: CC(=O)CNC(=O)C(N)CN; -34.6; -35.0
CC(=O)CNC(O)=C(N)CN: CC(=O)CNC(=O)C(N)CN; -25.2; -24.4
C=C(O)CNC(=O)C(N)CN: CC(=O)CNC(=O)C(N)CN; -13.6; -14.6
C=C(O)CN=C(O)C(N)CN: CC(=O)CNC(=O)C(N)CN; -24.7; -25.7